# Electron affinities of radicals, calculated (isolated molecules, 298.15 K, machine-learned potential, ±0.6 kcal/mol)

{"radical": "COCC1C=CCCC1[NH]", "anion": "COCC1C=CCCC1[NH-]", "electron_affinity_kcal_per_mol": 24.2}
{"radical": "COc1ccc(C2C=CCCC2[CH]C#N)cc1", "anion": "COc1ccc(C2C=CCCC2[CH-]C#N)cc1", "electron_affinity_kcal_per_mol": 37.4}